**Computed tautomeric equilibria (gas phase, 298.15 K, ±2 kJ/mol)**

tautomer A	tautomer B	ΔH (A to B) (kJ/mol)	ΔG (A to B) (kJ/mol)
CC(=O)CCC(O)(O)N(C)C	C=C(O)CCC(O)(O)N(C)C	56	59
CC(=O)CCC(O)(O)N(C)C	CC(O)=CCC(O)(O)N(C)C	35	37
O=CCCc1cccc(C(=O)O)c1	O=C(O)c1cccc(CC=CO)c1	38	37